Enthalpies of isomers, calculated (isolated molecules, 298.15 K)

C5H7NO3S (±0.8 kJ/mol)

isomer	enthalpy above the lowest of these (kJ/mol)
O=C1NC(=O)[C@@H](CO)[C@@H]1S	0.0
O=C1NC(=O)[C@H](CO)[C@@H]1S	2.2

C10H12ClNO3 (±3 kJ/mol)

isomer	enthalpy above the lowest of these (kJ/mol)
COc1cc(C[C@@H](O)Cl)nc(C(C)=O)c1	0.0
COCN[C@@H](C(=O)O)c1ccc(Cl)cc1	11.0

C6H8O4S3 (±2 kJ/mol)

isomer	enthalpy above the lowest of these (kJ/mol)
CS(=O)(=O)c1cscc1S(C)(=O)=O	0.0
CS(=O)(=O)c1ccc(S(C)(=O)=O)s1	20.6